**Computed electron affinities of radicals (isolated molecules, 298.15 K, from a machine-learned potential, ±1.9 kJ/mol)**

radical	anion	electron affinity (kJ/mol)
[NH]NC1CC(Cl)C1N	[NH-]NC1CC(Cl)C1N	55.7
N[N]C1CC(Cl)C1N	N[N-]C1CC(Cl)C1N	56.4
C=CN(C)CC[NH]	C=CN(C)CC[NH-]	94.0
[NH]C1C(Cl)CC1NN	[NH-]C1C(Cl)CC1NN	156.5
[NH]C(CO)C1CC1F	[NH-]C(CO)C1CC1F	168.2
NC(C[O])C1CC1F	NC(C[O-])C1CC1F	223.3
C=CS(=O)(=O)C[CH]C#N	C=CS(=O)(=O)C[CH-]C#N	224.7
CS(=O)(=O)[C](Br)CO	CS(=O)(=O)[C-](Br)CO	254.5
C=CS(=O)(=O)[CH]CC#N	C=CS(=O)(=O)[CH-]CC#N	265.8
[CH2]S(=O)(=O)C(Br)CO	[CH2-]S(=O)(=O)C(Br)CO	282.3
N#C[C](CC(F)F)N=O	N#C[C-](CC(F)F)N=O	292.1
CS(=O)(=O)C(Br)C[O]	CS(=O)(=O)C(Br)C[O-]	294.7